# Bond lengths and angles of O/C=C/C=C\C=C/c1ccncc1 (calculated, isolated molecules, atoms numbered as in the SMILES, hydrogens last)

bond	length (Å)
O1-C2	1.354
C2=C3	1.341
C3-C4	1.445
C4=C5	1.352
C5-C6	1.447
C6=C7	1.349
C7-C8	1.467
C8:C9	1.396
C9:C10	1.389
C10:N11	1.335
N11:C12	1.336
C12:C13	1.387
C13:C8	1.397
O1-H14	0.961
C2-H15	1.081
C3-H16	1.084
C4-H17	1.084
C5-H18	1.081
C6-H19	1.083
C7-H20	1.084
C9-H21	1.080
C10-H22	1.083
C12-H23	1.082
C13-H24	1.082

angle	value (degrees)
O1-C2-C3	126.3
C2-C3-C4	121.2
C3-C4-C5	126.9
C4-C5-C6	125.0
C5-C6-C7	126.8
C6-C7-C8	127.4
C7-C8-C9	123.7
C7-C8-C13	119.7
C9-C8-C13	116.6
C8-C9-C10	119.3
C9-C10-N11	124.2
C10-N11-C12	116.4
N11-C12-C13	123.9
C12-C13-C8	119.6